Conformers, calculated (gas phase, atoms numbered as in the SMILES, hydrogens last, from a machine-learned potential, ±0.004 eV)

**C#CCC(=O)/C=C\[C@H](O)[SiH3]**

conformer: shape | relative energy (eV)
- 1: C2-C3-C4-O5 126°; C3-C4-C6-C7 -173°; C6-C7-C8-O9 33°; C7-C8-O9-H17 -52°; hydrogen bond O9-H···O5 1.76 Å | 0.000
- 2: C2-C3-C4-O5 125°; C3-C4-C6-C7 -176°; C6-C7-C8-O9 35°; C7-C8-O9-H17 -52°; hydrogen bond O9-H···O5 1.76 Å | 0.000
- 3: C2-C3-C4-O5 -134°; C3-C4-C6-C7 -178°; C6-C7-C8-O9 33°; C7-C8-O9-H17 -53°; hydrogen bond O9-H···O5 1.77 Å | 0.001
- 4: C2-C3-C4-O5 -2°; C3-C4-C6-C7 -175°; C6-C7-C8-O9 33°; C7-C8-O9-H17 -53°; hydrogen bond O9-H···O5 1.76 Å | 0.034

**C#CCC(=O)/C=C/[C@H](O)[Si](C)(C)C**

- 1: C2-C3-C4-O5 -131°; C3-C4-C6-C7 -176°; C6-C7-C8-O9 16°; C7-C8-O9-H20 56°; C7-C8-Si10-C11 -176° | 0.000
- 2: C2-C3-C4-O5 129°; C3-C4-C6-C7 179°; C6-C7-C8-O9 12°; C7-C8-O9-H20 55°; C7-C8-Si10-C11 -58° | 0.001
- 3: C2-C3-C4-O5 114°; C3-C4-C6-C7 -4°; C6-C7-C8-O9 12°; C7-C8-O9-H20 -176°; C7-C8-Si10-C11 -63° | 0.042
- 4: C2-C3-C4-O5 0°; C3-C4-C6-C7 180°; C6-C7-C8-O9 13°; C7-C8-O9-H20 58°; C7-C8-Si10-C11 -55° | 0.047
- 5: C2-C3-C4-O5 -129°; C3-C4-C6-C7 -180°; C6-C7-C8-O9 13°; C7-C8-O9-H20 -178°; C7-C8-Si10-C11 178° | 0.054

**C#CCC(=O)/C=C\[C@H](O)[Si](C)(C)C**

- 1: C2-C3-C4-O5 127°; C3-C4-C6-C7 -175°; C6-C7-C8-O9 31°; C7-C8-O9-H20 -47°; C7-C8-Si10-C11 -53°; hydrogen bond O9-H···O5 1.75 Å | 0.000
- 2: C2-C3-C4-O5 123°; C3-C4-C6-C7 -177°; C6-C7-C8-O9 31°; C7-C8-O9-H20 -47°; C7-C8-Si10-C11 68°; hydrogen bond O9-H···O5 1.76 Å | 0.000
- 3: C2-C3-C4-O5 -136°; C3-C4-C6-C7 -177°; C6-C7-C8-O9 29°; C7-C8-O9-H20 -48°; C7-C8-Si10-C11 -52°; hydrogen bond O9-H···O5 1.76 Å | 0.008
- 4: C2-C3-C4-O5 -2°; C3-C4-C6-C7 -175°; C6-C7-C8-O9 30°; C7-C8-O9-H20 -48°; C7-C8-Si10-C11 -53°; hydrogen bond O9-H···O5 1.76 Å | 0.038
- 5: C2-C3-C4-O5 -126°; C3-C4-C6-C7 172°; C6-C7-C8-O9 -154°; C7-C8-O9-H20 180°; C7-C8-Si10-C11 -64° | 0.052

**C#CCC(=O)/C=C/[C@H](O)c1ccncc1**

- 1: C2-C3-C4-O5 -130°; C3-C4-C6-C7 -179°; C6-C7-C8-O9 4°; C7-C8-O9-H22 -175°; C7-C8-C10-C11 -109° | 0.000
- 2: C2-C3-C4-O5 -117°; C3-C4-C6-C7 3°; C6-C7-C8-O9 -124°; C7-C8-O9-H22 60°; C7-C8-C10-C11 116° | 0.000
- 3: C2-C3-C4-O5 127°; C3-C4-C6-C7 179°; C6-C7-C8-O9 1°; C7-C8-O9-H22 -177°; C7-C8-C10-C11 -110° | 0.008
- 4: C2-C3-C4-O5 133°; C3-C4-C6-C7 179°; C6-C7-C8-O9 -125°; C7-C8-O9-H22 55°; C7-C8-C10-C11 -64° | 0.020
- 5: C2-C3-C4-O5 -137°; C3-C4-C6-C7 176°; C6-C7-C8-O9 -123°; C7-C8-O9-H22 54°; C7-C8-C10-C11 -70° | 0.022

**C#CC[C@H](O)/C=C/C(=O)C(C)(C)C**

- 1: C2-C3-C4-O5 -58°; C3-C4-O5-H18 54°; C3-C4-C6-C7 120°; C6-C7-C8-O9 1°; C7-C8-C10-C11 59° | 0.000
- 2: C2-C3-C4-O5 59°; C3-C4-O5-H18 -53°; C3-C4-C6-C7 129°; C6-C7-C8-O9 3°; C7-C8-C10-C11 -180° | 0.027
- 3: C2-C3-C4-O5 -57°; C3-C4-O5-H18 51°; C3-C4-C6-C7 -110°; C6-C7-C8-O9 -6°; C7-C8-C10-C11 62° | 0.065
- 4: C2-C3-C4-O5 -173°; C3-C4-O5-H18 -174°; C3-C4-C6-C7 -113°; C6-C7-C8-O9 6°; C7-C8-C10-C11 179° | 0.072
- 5: C2-C3-C4-O5 59°; C3-C4-O5-H18 -54°; C3-C4-C6-C7 -119°; C6-C7-C8-O9 -4°; C7-C8-C10-C11 -58° | 0.081

**C#CC[C@H](O)/C=C/C(=O)C(F)(F)F**

- 1: C2-C3-C4-O5 -58°; C3-C4-O5-H18 53°; C3-C4-C6-C7 121°; C6-C7-C8-O9 0°; C7-C8-C10-F11 178° | 0.000
- 2: C2-C3-C4-O5 59°; C3-C4-O5-H18 -51°; C3-C4-C6-C7 128°; C6-C7-C8-O9 1°; C7-C8-C10-F11 -57° | 0.021
- 3: C2-C3-C4-O5 -58°; C3-C4-O5-H18 53°; C3-C4-C6-C7 120°; C6-C7-C8-O9 179°; C7-C8-C10-F11 -179° | 0.025
- 4: C2-C3-C4-O5 59°; C3-C4-O5-H18 -50°; C3-C4-C6-C7 128°; C6-C7-C8-O9 -179°; C7-C8-C10-F11 -60° | 0.041
- 5: C2-C3-C4-O5 -175°; C3-C4-O5-H18 -180°; C3-C4-C6-C7 -113°; C6-C7-C8-O9 1°; C7-C8-C10-F11 -58° | 0.083